Vibrations, calculated (isolated molecules, harmonic)

**C[C@H]1CCCC[C@H]1/N=N/[C@@H]1CCNC1, C11H21N3**

Harmonic vibrations (cm^-1): 19, 32, 70, 81, 91, 155, 212, 229, 239, 284, 302, 318, 366, 409, 417, 456, 486, 520, 583, 589, 632, 692, 782, 814, 833, 864, 885, 895, 901, 920, 950, 974, 987, 989, 998, 1011, 1024, 1035, 1058, 1099, 1104, 1114, 1118, 1129, 1147, 1174, 1185, 1220, 1235, 1246, 1254, 1280, 1292, 1297, 1319, 1333, 1339, 1344, 1348, 1353, 1372, 1376, 1391, 1399, 1403, 1406, 1414, 1442, 1483, 1485, 1489, 1494, 1500, 1506, 1509, 1513, 1528, 1603, 2975, 2976, 3005, 3014, 3022, 3028, 3031, 3034, 3040, 3071, 3071, 3075, 3077, 3081, 3089, 3099, 3102, 3106, 3109, 3129, 3540
Zero-point energy: 837 kJ/mol
Entropy at 298.15 K (vibrations below 60 cm^-1 counted as 60): 488.9 J/(mol K)
Rotational constants (GHz): 1.488, 0.333, 0.301

**C[C@H]1CCCC[C@@H]1/N=N/[C@H]1CCNC1, C11H21N3**

Harmonic vibrations (cm^-1): 18, 38, 66, 81, 95, 150, 190, 223, 232, 261, 315, 327, 350, 388, 432, 440, 505, 516, 537, 590, 659, 751, 795, 827, 843, 861, 866, 884, 905, 927, 933, 955, 956, 967, 989, 1005, 1008, 1059, 1072, 1075, 1090, 1104, 1126, 1128, 1138, 1184, 1192, 1224, 1240, 1244, 1257, 1280, 1282, 1316, 1323, 1326, 1328, 1332, 1343, 1359, 1373, 1375, 1379, 1388, 1391, 1403, 1412, 1476, 1488, 1489, 1492, 1492, 1495, 1502, 1508, 1509, 1516, 1607, 3004, 3007, 3020, 3022, 3026, 3028, 3030, 3044, 3051, 3064, 3068, 3075, 3077, 3078, 3085, 3101, 3111, 3116, 3116, 3127, 3509
Zero-point energy: 837 kJ/mol
Entropy at 298.15 K (vibrations below 60 cm^-1 counted as 60): 491.5 J/(mol K)
Rotational constants (GHz): 1.575, 0.310, 0.277

**CC(C)[C@H]1CCC[C@H]1/C=C/C(F)F, C11H18F2**

Harmonic vibrations (cm^-1): 30, 58, 68, 95, 110, 117, 182, 183, 225, 238, 247, 303, 332, 353, 419, 432, 463, 497, 532, 597, 644, 683, 806, 836, 860, 888, 899, 913, 930, 959, 978, 991, 1002, 1026, 1051, 1058, 1079, 1094, 1105, 1148, 1169, 1180, 1206, 1212, 1226, 1242, 1258, 1284, 1300, 1310, 1325, 1330, 1338, 1351, 1356, 1372, 1377, 1403, 1404, 1421, 1439, 1493, 1495, 1498, 1502, 1511, 1518, 1524, 1730, 2992, 3013, 3026, 3029, 3038, 3048, 3062, 3074, 3092, 3097, 3099, 3102, 3103, 3115, 3118, 3119, 3126, 3173
Zero-point energy: 716 kJ/mol
Entropy at 298.15 K (vibrations below 60 cm^-1 counted as 60): 494.4 J/(mol K)
Rotational constants (GHz): 1.035, 0.441, 0.348

**COC(=O)C[C@](N)(C#N)Cc1ccccc1, C12H14N2O2**

Harmonic vibrations (cm^-1): 25, 36, 54, 70, 101, 125, 149, 160, 178, 200, 219, 302, 311, 333, 369, 376, 391, 413, 418, 491, 564, 594, 614, 628, 634, 713, 719, 754, 776, 844, 862, 886, 914, 921, 937, 959, 991, 1008, 1019, 1034, 1048, 1053, 1078, 1113, 1168, 1176, 1186, 1204, 1215, 1230, 1236, 1254, 1287, 1325, 1343, 1367, 1371, 1413, 1453, 1482, 1487, 1492, 1498, 1508, 1535, 1632, 1654, 1655, 1791, 2274, 3045, 3061, 3069, 3102, 3126, 3154, 3168, 3183, 3186, 3191, 3200, 3209, 3494, 3582
Zero-point energy: 642 kJ/mol
Entropy at 298.15 K (vibrations below 60 cm^-1 counted as 60): 525.1 J/(mol K)
Rotational constants (GHz): 0.832, 0.329, 0.289

**N#Cc1nnnc(Cl)c1Br, C4BrClN4**

Harmonic vibrations (cm^-1): 56, 117, 163, 166, 230, 286, 364, 369, 456, 511, 539, 581, 619, 792, 813, 887, 979, 1054, 1192, 1274, 1340, 1492, 1532, 2295
Zero-point energy: 108 kJ/mol
Entropy at 298.15 K (vibrations below 60 cm^-1 counted as 60): 397.5 J/(mol K)
Rotational constants (GHz): 1.006, 0.877, 0.469